Relaxed molecules, calculated positions (Å). Atoms in the order of the SMILES, hydrogens last

{"atoms": ["C", "C", "O", "O", "C", "C", "C", "C", "C", "N", "H", "H", "H", "H", "H", "H", "H", "H", "H"],
 "positions": [[2.311, 2.91, -0.083], [1.572, 1.637, -0.355], [1.804, 0.876, -1.261], [0.601, 1.461, 0.564], [-0.228, 0.364, 0.553], [-1.223, 0.116, 1.456], [-1.808, -1.121, 1.057], [-1.152, -1.569, -0.061], [-1.34, -2.791, -0.889], [-0.178, -0.645, -0.365], [3.09, 3.035, -0.826], [1.62, 3.75, -0.118], [2.742, 2.877, 0.915], [-1.486, 0.74, 2.29], [-2.623, -1.629, 1.543], [-1.591, -2.544, -1.921], [-2.154, -3.383, -0.479], [-0.443, -3.413, -0.901], [0.484, -0.668, -1.119]]}

SMILES: CC(=O)Oc1ccc(C)[nH]1

---

{"atoms": ["C", "S", "C", "N", "O", "C", "O", "C", "B", "O", "O", "H", "H", "H", "H", "H", "H", "H", "H"],
 "positions": [[-3.955, 2.533, 0.06], [-2.213, 2.54, -0.408], [-1.86, 0.861, -0.14], [-0.65, 0.461, -0.198], [-0.642, -0.944, 0.005], [0.604, -1.493, 0.056], [0.636, -2.689, 0.22], [1.797, -0.601, -0.089], [3.2, -1.334, 0.017], [4.3, -0.537, -0.098], [3.347, -2.663, 0.211], [-4.077, 2.26, 1.104], [-4.528, 1.869, -0.581], [-4.305, 3.552, -0.082], [-2.684, 0.18, 0.059], [1.729, 0.198, 0.651], [1.718, -0.07, -1.039], [5.11, -1.046, -0.02], [2.475, -3.079, 0.271]]}

SMILES: CS/C=N/OC(=O)CB(O)O